## Conformers of CCOc1ccc2ccccc2c1, computed (gas phase, atoms numbered as in the SMILES, hydrogens last, ±0.4 kJ/mol)

conformer: shape | ΔE (kJ/mol)
1: C1-C2-O3-C4 -179°; C2-O3-C4-C5 -180° | 0.0
2: C1-C2-O3-C4 80°; C2-O3-C4-C5 -180° | 5.2
3: C1-C2-O3-C4 179°; C2-O3-C4-C5 1° | 7.2
4: C1-C2-O3-C4 76°; C2-O3-C4-C5 8° | 11.5